## Bonds broken and formed, calculated (isolated molecules, 298.15 K, bond dissociation enthalpies in kcal/mol, from a machine-learned potential, ±0.4 kcal/mol)

CSCC(C)C + C → CCSCC(C)C + [H][H]
Broken: C-H in CSCC(C)C 93.1, C-H in C 104.7
Formed: C-C in CCSCC(C)C 81.6, H-H in [H][H] 104.1
ΔH = 197.8 - 185.7 = 12.1 kcal/mol